## Calculated acidities (gas phase, 298.15 K, ±2 kJ/mol)

### CS(=O)(=O)C1CCC([SiH3])CC1

ion formed	atom	deprotonation enthalpy (kJ/mol)
[CH2-]S(=O)(=O)C1CCC([SiH3])CC1	C	1524
CS(=O)(=O)[C-]1CCC([SiH3])CC1	C	1532

### CS(=O)(=O)COC(=O)CS(C)(=O)=O

ion formed	atom	deprotonation enthalpy (kJ/mol)
CS(=O)(=O)[CH-]C(=O)OCS(C)(=O)=O	C	1380
[CH2-]S(=O)(=O)COC(=O)CS(C)(=O)=O	C	1474
[CH2-]S(=O)(=O)CC(=O)OCS(C)(=O)=O	C	1475
CS(=O)(=O)[CH-]OC(=O)CS(C)(=O)=O	C	1487

### O=[N+]([O-])CNS(=O)(=O)CBr

ion formed	atom	deprotonation enthalpy (kJ/mol)
O=[N+]([O-])C[N-]S(=O)(=O)CBr	N	1351
O=[N+]([O-])[CH-]NS(=O)(=O)CBr	C	1395
O=[N+]([O-])CNS(=O)(=O)[CH-]Br	C	1457